**Proton affinities (computed, isolated molecules, 298.15 K, machine-learned potential, ±0.5 kcal/mol)**

CS(=O)(=O)C=CC=CC=O

| ion formed | atom | proton affinity (kcal/mol) |
| --- | --- | --- |
| CS(=O)(=[OH+])C=CC=CC=O | O | 195.4 |
| CS(=O)(=O)C=CC=CC=[OH+] | O | 194.4 |

C=CC1OC1SC

| ion formed | atom | proton affinity (kcal/mol) |
| --- | --- | --- |
| C=CC1OC1[SH+]C | S | 197.5 |

CC(=O)Oc1ccc2nc(Br)[nH]c2c1

| ion formed | atom | proton affinity (kcal/mol) |
| --- | --- | --- |
| CC(=O)Oc1ccc2[nH+]c(Br)[nH]c2c1 | N | 223.9 |
| CC(=[OH+])Oc1ccc2nc(Br)[nH]c2c1 | O | 200.7 |
| CC(=O)[OH+]c1ccc2nc(Br)[nH]c2c1 | O | 181.8 |